**Addition of methanol to the carbonyl group with CO by substituent, calculated (gas phase, 298.15 K, from a machine-learned potential, ±3 kJ/mol)**

substituent: molecule | product | reaction enthalpy (kJ/mol)
H: COCC(C)C=O | COCC(C)C(O)OC | -61.6
phenyl: COCC(C=O)Cc1ccccc1 | COCC(Cc1ccccc1)C(O)OC | -59.0
carboxy: COCC(C=O)CC(=O)O | COCC(CC(=O)O)C(O)OC | -58.9
4-fluorophenyl: COCC(C=O)Cc1ccc(F)cc1 | COCC(Cc1ccc(F)cc1)C(O)OC | -57.8
methoxymethyl: COCCC(C=O)COC | COCCC(COC)C(O)OC | -53.6
ethynyl: C#CCC(C=O)COC | C#CCC(COC)C(O)OC | -52.2